Enthalpies of isomers of C6H9NO3S, computed (gas phase, 298.15 K, ±0.2 kcal/mol)

| isomer | enthalpy above the lowest of these (kcal/mol) |
| --- | --- |
| CSC/C=C/C(=O)C[N+](=O)[O-] | 0.0 |
| CSC/C=C\C(=O)C[N+](=O)[O-] | 1.4 |